Computed tautomers (gas phase, 298.15 K, ±2 kJ/mol):

tautomer A,tautomer B,ΔH (A to B) (kJ/mol),ΔG (A to B) (kJ/mol),B at equilibrium (%)
CCC1CCNC(=O)C1,CCC1CCN=C(O)C1,39,41,<1
CCC1CCNC(=O)C1,CCC1C=C(O)NCC1,92,93,<1
CC(=O)OCC(=O)OCCN,C=C(O)OCC(=O)OCCN,103,111,<1
CC(=O)OCC(=O)OCCN,CC(=O)OC=C(O)OCCN,118,113,<1
CC(=O)OCC(=O)OCCN,C=C(O)OC=C(O)OCCN,219,218,<1
Nc1[nH]ncc1NO,NC1=NN=CC1NO,56,60,<1
Nc1[nH]ncc1NO,Nc1n[nH]cc1NO,-6,-6,92
Nc1[nH]ncc1NO,N=C1NN=CC1NO,55,58,<1
Nc1[nH]ncc1NO,N=c1[nH][nH]cc1NO,73,77,<1
CC(Cc1ccco1)OC(=O)CC1CC1,CC(Cc1ccco1)OC(O)=CC1CC1,104,106,<1
CC(=O)c1cccc(CCC(C)C)c1,C=C(O)c1cccc(CCC(C)C)c1,52,54,<1
C=CCNC(=O)OCC(N)=O,C=CCN=C(O)OCC(=N)O,135,138,<1
C=CCNC(=O)OCC(N)=O,C=CCN=C(O)OC=C(N)O,195,192,<1
C=CCNC(=O)OCC(N)=O,C=CCN=C(O)OCC(N)=O,83,82,<1
C=CCNC(=O)OCC(N)=O,C=CCNC(=O)OC=C(N)O,109,104,<1
COC(O)(S)C[N+](=O)[O-],COC(O)(S)C=[N+]([O-])O,56,56,<1
CSCC(C)[N+](=O)[O-],CSCC(C)=[N+]([O-])O,41,38,<1